Isomers of C5H6F3NO2S (calculated, isolated molecules, 298.15 K, from a machine-learned potential, ±0.01 eV)

{"isomer": "CS[C@@H]1NC(=O)[C@@H]1OC(F)(F)F", "relative_enthalpy_ev": 0.000}
{"isomer": "CS[C@@H]1NC(=O)[C@H]1OC(F)(F)F", "relative_enthalpy_ev": 0.001}